Conformers of CC(=O)NCC#CC=O, computed (gas phase, atoms numbered as in the SMILES, hydrogens last, from a machine-learned potential, ±0.1 kcal/mol)

conformer	shape	ΔE (kcal/mol)
1	C1-C2-N4-C5 -177°; C2-N4-C5-C6 166°	0.00
2	C1-C2-N4-C5 172°; C2-N4-C5-C6 -110°	0.04
3	C1-C2-N4-C5 175°; C2-N4-C5-C6 -98°	0.46
4	C1-C2-N4-C5 -178°; C2-N4-C5-C6 -164°	0.48
5	C1-C2-N4-C5 17°; C2-N4-C5-C6 73°	2.82